# Molecules in contact (computed, gas phase, best geometry found, against the relaxed molecules far apart, ±0.4 kJ/mol)

pair: energy gained on contact (kJ/mol) | closest contact
acetylene, C#C with hydrogen peroxide, OO: 16 | C···H 2.30 Å
C=C(C)C1C=C1 with phenol, Oc1ccccc1: 28 | C···H 2.34 Å
CC#CC=N with dimethyl sulfide, CSC: 19 | H···H 2.49 Å
NC=C=CCN with dimethyl ether, COC: 16 | H···O 2.09 Å
NCCF with trimethylamine, CN(C)C: 19 | H···N 2.15 Å
CSC=C=CO with pyrrole, c1cc[nH]c1: 39 | H···C 2.36 Å